**Reaction enthalpies from bond strengths, calculated (isolated molecules, 298.15 K, bond dissociation enthalpies in kJ/mol, ±3 kJ/mol)**

CS(=O)(=O)C(NC(=O)c1ccccc1)C(N)=O + Cl → CS(=O)(=O)C(Cl)(NC(=O)c1ccccc1)C(N)=O + [H][H]: ΔH 97.4 kJ/mol
  broken: C-H in CS(=O)(=O)C(NC(=O)c1ccccc1)C(N)=O 382.0, Cl-H in Cl 431.1
  formed: C-Cl in CS(=O)(=O)C(Cl)(NC(=O)c1ccccc1)C(N)=O 280.3, H-H in [H][H] 435.4